Calculated electron affinities of radicals (isolated molecules, 298.15 K, from a machine-learned potential, ±1.9 kJ/mol)

radical,anion,electron affinity (kJ/mol)
C=C(C)C(C)([O])OC,C=C(C)C(C)([O-])OC,246
C=C(C)CC([O])OC,C=C(C)CC([O-])OC,247
C=CC([O])(CN)OC,C=CC([O-])(CN)OC,262
C#CCCC(O)([S])OC,C#CCCC(O)([S-])OC,282
C=CCC([O])(OC)OC,C=CCC([O-])(OC)OC,301
[C]#CCCC(O)(S)OC,[C-]#CCCC(O)(S)OC,346
[C]#CCC(O)(Cl)OC,[C-]#CCC(O)(Cl)OC,346